Reaction enthalpies from bond strengths (computed, isolated molecules, 298.15 K, bond dissociation enthalpies in kcal/mol, ±0.5 kcal/mol)

CC(C)(C)CN=CCN + ammonia (N) → NCC=NN + neopentane (CC(C)(C)C)
Broken: N-C in CC(C)(C)CN=CCN 77.0, N-H in ammonia (N) 107.2
Formed: N-N in NCC=NN 61.8, C-H in neopentane (CC(C)(C)C) 102.5
ΔH = 184.2 - 164.3 = 19.9 kcal/mol